Vibrations, computed (gas phase, harmonic)

C(=N/[C@@H]1CC[C@H]2CC[C@@H]2O1)/[C@@H]1CCCCS1, C13H21NOS:

Vibrational wavenumbers, cm⁻¹: 31, 48, 65, 111, 125, 173, 210, 216, 255, 268, 292, 345, 355, 366, 375, 415, 433, 466, 490, 518, 545, 595, 629, 675, 697, 771, 789, 807, 821, 832, 851, 883, 890, 907, 916, 946, 958, 972, 987, 994, 998, 1035, 1051, 1061, 1090, 1102, 1120, 1136, 1144, 1147, 1159, 1176, 1178, 1207, 1215, 1237, 1243, 1255, 1260, 1261, 1283, 1284, 1304, 1318, 1322, 1333, 1344, 1370, 1374, 1385, 1387, 1396, 1425, 1437, 1447, 1474, 1478, 1484, 1490, 1492, 1501, 1503, 1513, 1717, 2956, 2985, 3019, 3023, 3028, 3035, 3036, 3039, 3043, 3072, 3074, 3076, 3079, 3087, 3091, 3093, 3105, 3109, 3133, 3138, 3148
Zero-point energy: 858 kJ/mol
Entropy at 298.15 K (vibrations below 60 cm^-1 counted as 60): 502.4 J/(mol K)
Rotational constants (GHz): 0.977, 0.254, 0.248

C(=N\[C@@H]1CC[C@@H]2CCC[C@@H]21)/[C@@H]1CNCSC1, C13H22N2S:

Vibrational wavenumbers, cm⁻¹: 20, 45, 51, 81, 92, 152, 190, 204, 218, 250, 270, 329, 356, 375, 400, 424, 443, 483, 537, 560, 621, 634, 664, 701, 759, 772, 791, 804, 815, 845, 861, 872, 879, 901, 914, 928, 933, 952, 969, 994, 1002, 1018, 1030, 1039, 1068, 1078, 1101, 1106, 1129, 1131, 1143, 1166, 1201, 1206, 1209, 1214, 1220, 1243, 1260, 1278, 1299, 1300, 1305, 1310, 1324, 1326, 1335, 1341, 1343, 1355, 1362, 1367, 1378, 1383, 1394, 1420, 1469, 1470, 1486, 1490, 1497, 1499, 1500, 1506, 1522, 1722, 2947, 2978, 2996, 3032, 3032, 3040, 3043, 3046, 3048, 3049, 3051, 3066, 3080, 3088, 3092, 3097, 3099, 3108, 3112, 3116, 3124, 3524
Zero-point energy: 894 kJ/mol
Entropy at 298.15 K (vibrations below 60 cm^-1 counted as 60): 510.5 J/(mol K)
Rotational constants (GHz): 1.083, 0.232, 0.223

C(=N/[C@@H]1CC[C@@H]2CCC[C@H]2C1)/C1CCC1, C14H23N:

Vibrational wavenumbers, cm⁻¹: 11, 36, 63, 84, 106, 127, 168, 212, 230, 284, 316, 335, 364, 392, 435, 491, 501, 565, 602, 623, 661, 695, 769, 782, 796, 798, 854, 877, 892, 897, 914, 917, 937, 941, 946, 965, 969, 990, 994, 1022, 1048, 1058, 1074, 1103, 1110, 1116, 1125, 1145, 1164, 1180, 1195, 1209, 1218, 1234, 1244, 1258, 1260, 1266, 1269, 1274, 1284, 1290, 1312, 1321, 1325, 1336, 1344, 1346, 1358, 1368, 1385, 1398, 1408, 1409, 1420, 1478, 1484, 1487, 1492, 1492, 1496, 1500, 1517, 1520, 1697, 2962, 3002, 3011, 3017, 3026, 3033, 3034, 3038, 3053, 3060, 3060, 3062, 3066, 3070, 3074, 3074, 3083, 3085, 3093, 3112, 3116, 3120, 3135
Zero-point energy: 915 kJ/mol
Entropy at 298.15 K (vibrations below 60 cm^-1 counted as 60): 495.6 J/(mol K)
Rotational constants (GHz): 1.549, 0.269, 0.249

C(=N/[C@@H]1CC[C@H]2CCCC[C@H]2CC1)/c1ccccc1, C18H25N:

Vibrational wavenumbers, cm⁻¹: 18, 22, 50, 82, 115, 134, 156, 184, 204, 256, 273, 306, 322, 338, 348, 371, 409, 412, 424, 443, 481, 512, 555, 593, 600, 622, 628, 681, 711, 732, 759, 797, 825, 841, 852, 864, 867, 880, 884, 919, 931, 946, 956, 971, 991, 996, 997, 1009, 1017, 1031, 1041, 1050, 1062, 1086, 1098, 1099, 1103, 1112, 1140, 1162, 1174, 1180, 1194, 1200, 1214, 1221, 1251, 1255, 1273, 1287, 1298, 1318, 1327, 1334, 1347, 1353, 1355, 1369, 1370, 1375, 1383, 1387, 1392, 1396, 1412, 1414, 1415, 1417, 1481, 1483, 1488, 1490, 1493, 1496, 1503, 1506, 1509, 1529, 1626, 1650, 1686, 2986, 3000, 3016, 3016, 3017, 3021, 3024, 3026, 3026, 3035, 3044, 3061, 3063, 3066, 3068, 3072, 3078, 3080, 3085, 3088, 3175, 3184, 3193, 3202, 3210
Zero-point energy: 1041 kJ/mol
Entropy at 298.15 K (vibrations below 60 cm^-1 counted as 60): 537.3 J/(mol K)
Rotational constants (GHz): 0.899, 0.163, 0.158

C(=N\C1CC[C@@H]2CCCC[C@H]2CC1)/c1ccccc1, C18H25N:

Vibrational wavenumbers, cm⁻¹: 22, 25, 43, 94, 106, 107, 146, 196, 226, 248, 259, 286, 317, 318, 338, 378, 391, 410, 427, 443, 469, 491, 516, 545, 555, 604, 627, 641, 705, 748, 768, 800, 837, 847, 863, 864, 869, 893, 903, 934, 946, 966, 978, 981, 987, 994, 1011, 1017, 1030, 1042, 1047, 1064, 1075, 1081, 1098, 1109, 1112, 1128, 1136, 1147, 1173, 1176, 1190, 1211, 1218, 1232, 1244, 1249, 1285, 1290, 1296, 1314, 1321, 1330, 1335, 1350, 1353, 1365, 1372, 1374, 1377, 1382, 1388, 1390, 1399, 1403, 1409, 1418, 1483, 1485, 1486, 1490, 1493, 1494, 1500, 1506, 1507, 1531, 1629, 1652, 1699, 2951, 2963, 2976, 2996, 3006, 3008, 3016, 3017, 3020, 3026, 3031, 3034, 3056, 3060, 3063, 3068, 3071, 3076, 3077, 3078, 3172, 3183, 3194, 3205, 3211
Zero-point energy: 1038 kJ/mol
Entropy at 298.15 K (vibrations below 60 cm^-1 counted as 60): 542.1 J/(mol K)
Rotational constants (GHz): 1.143, 0.130, 0.125